**Bonds broken and formed, computed (isolated molecules, 298.15 K, bond dissociation enthalpies in kcal/mol, ±0.5 kcal/mol)**

NCc1ccc(-c2ccccc2)o1 + OO → O + NCc1oc(-c2ccccc2)cc1O
Broken: H-C in NCc1ccc(-c2ccccc2)o1 119.8, O-O in OO 50.1
Formed: H-O in O 118.6, C-O in NCc1oc(-c2ccccc2)cc1O 116.7
ΔH = 169.9 - 235.3 = -65.4 kcal/mol

N#CC(C#N)CCF + C → CC(C#N)C#N + CCF
Broken: C-C in N#CC(C#N)CCF 78.3, C-H in C 104.7
Formed: C-C in CC(C#N)C#N 78.1, C-H in CCF 102.9
ΔH = 183.0 - 181.0 = 2.0 kcal/mol

NC(=O)C1CCC(S)CC1 + S → NS + O=CC1CCC(S)CC1
Broken: N-C in NC(=O)C1CCC(S)CC1 98.5, S-H in S 90.9
Formed: N-S in NS 66.6, C-H in O=CC1CCC(S)CC1 89.3
ΔH = 189.4 - 155.9 = 33.5 kcal/mol